# Enthalpies of isomers of C11H17ClOSi (computed, gas phase, 298.15 K, from a machine-learned potential, ±3 kJ/mol)

isomer: ΔH relative to the lowest isomer listed (kJ/mol)
- C[Si](C)(C)[C@@H](O)Cc1ccc(Cl)cc1: 18.4
- C[Si](C)(C)C[C@@H](O)c1ccc(Cl)cc1: 0.0